**Calculated conformers (gas phase, atoms numbered as in the SMILES, hydrogens last, ±0.4 kJ/mol)**

CCOC(=O)[C@H]1C[C@@](OC)(OC(F)(F)F)SN1

conformer,shape,relative energy (kJ/mol)
1,C1-C2-O3-C4 -83°; C2-O3-C4-O5 0°; O3-C4-C6-C7 89°; C7-C8-O9-C10 -174°; C7-C8-O11-C12 88°,0.0
2,C1-C2-O3-C4 177°; C2-O3-C4-O5 2°; O3-C4-C6-C7 62°; C7-C8-O9-C10 -174°; C7-C8-O11-C12 -52°; hydrogen bond N17-H···O5 2.16 Å,0.9
3,C1-C2-O3-C4 -83°; C2-O3-C4-O5 1°; O3-C4-C6-C7 63°; C7-C8-O9-C10 -174°; C7-C8-O11-C12 -52°; hydrogen bond N17-H···O5 2.16 Å,1.7
4,C1-C2-O3-C4 179°; C2-O3-C4-O5 0°; O3-C4-C6-C7 67°; C7-C8-O9-C10 58°; C7-C8-O11-C12 159°; hydrogen bond N17-H···O5 2.16 Å,4.0
5,C1-C2-O3-C4 81°; C2-O3-C4-O5 3°; O3-C4-C6-C7 60°; C7-C8-O9-C10 47°; C7-C8-O11-C12 -173°; hydrogen bond N17-H···O5 2.11 Å,6.4

CCOC(=O)[C@H]1CCC[C@H]1/C=C/CC[C@@H](N)C(C)=O

conformer,shape,relative energy (kJ/mol)
1,C1-C2-O3-C4 -169°; C2-O3-C4-O5 -4°; O3-C4-C6-C7 150°; C9-C10-C11-C12 -129°; C11-C12-C13-C14 2°,0.0
2,C1-C2-O3-C4 -81°; C2-O3-C4-O5 -3°; O3-C4-C6-C7 167°; C9-C10-C11-C12 -126°; C11-C12-C13-C14 4°,0.9
3,C1-C2-O3-C4 83°; C2-O3-C4-O5 -2°; O3-C4-C6-C7 168°; C9-C10-C11-C12 -129°; C11-C12-C13-C14 3°,2.8
4,C1-C2-O3-C4 -83°; C2-O3-C4-O5 2°; O3-C4-C6-C7 -18°; C9-C10-C11-C12 -130°; C11-C12-C13-C14 -118°,8.5
5,C1-C2-O3-C4 -82°; C2-O3-C4-O5 -2°; O3-C4-C6-C7 150°; C9-C10-C11-C12 -119°; C11-C12-C13-C14 -109°,9.5

CCOC(=O)[C@H]1CCC[C@H]1/C=C\CC[C@H](N)C(C)=O

conformer,shape,relative energy (kJ/mol)
1,C1-C2-O3-C4 -83°; C2-O3-C4-O5 2°; O3-C4-C6-C7 -29°; C9-C10-C11-C12 -144°; C11-C12-C13-C14 -123°,0.0
2,C1-C2-O3-C4 -81°; C2-O3-C4-O5 0°; O3-C4-C6-C7 176°; C9-C10-C11-C12 -96°; C11-C12-C13-C14 -108°,0.7
3,C1-C2-O3-C4 -83°; C2-O3-C4-O5 2°; O3-C4-C6-C7 -19°; C9-C10-C11-C12 -106°; C11-C12-C13-C14 -110°,4.1
4,C1-C2-O3-C4 179°; C2-O3-C4-O5 3°; O3-C4-C6-C7 -12°; C9-C10-C11-C12 -142°; C11-C12-C13-C14 108°,9.3
5,C1-C2-O3-C4 -179°; C2-O3-C4-O5 -2°; O3-C4-C6-C7 145°; C9-C10-C11-C12 -131°; C11-C12-C13-C14 -103°,13.9

CCOC(=O)[C@H]1CCC[C@H]1/C=C\CC[C@@H](N)C(C)=O

conformer,shape,relative energy (kJ/mol)
1,C1-C2-O3-C4 -82°; C2-O3-C4-O5 -2°; O3-C4-C6-C7 149°; C9-C10-C11-C12 -147°; C11-C12-C13-C14 -133°,0.0
2,C1-C2-O3-C4 -179°; C2-O3-C4-O5 0°; O3-C4-C6-C7 -35°; C9-C10-C11-C12 -129°; C11-C12-C13-C14 -121°,2.7
3,C1-C2-O3-C4 -84°; C2-O3-C4-O5 0°; O3-C4-C6-C7 169°; C9-C10-C11-C12 -129°; C11-C12-C13-C14 107°,3.3
4,C1-C2-O3-C4 -78°; C2-O3-C4-O5 1°; O3-C4-C6-C7 -177°; C9-C10-C11-C12 -111°; C11-C12-C13-C14 -98°,7.0
5,C1-C2-O3-C4 81°; C2-O3-C4-O5 0°; O3-C4-C6-C7 -8°; C9-C10-C11-C12 -124°; C11-C12-C13-C14 -93°,9.4

CCOC(=O)[C@H]1CCC[C@@H]1/C=C/CC[C@H](N)C(C)=O

conformer,shape,relative energy (kJ/mol)
1,C1-C2-O3-C4 -178°; C2-O3-C4-O5 -3°; O3-C4-C6-C7 138°; C9-C10-C11-C12 132°; C11-C12-C13-C14 -114°; hydrogen bond N16-H···O19 2.14 Å,0.0
2,C1-C2-O3-C4 82°; C2-O3-C4-O5 1°; O3-C4-C6-C7 -59°; C9-C10-C11-C12 131°; C11-C12-C13-C14 -111°,3.2
3,C1-C2-O3-C4 -179°; C2-O3-C4-O5 -1°; O3-C4-C6-C7 163°; C9-C10-C11-C12 -108°; C11-C12-C13-C14 120°,9.5
4,C1-C2-O3-C4 180°; C2-O3-C4-O5 1°; O3-C4-C6-C7 72°; C9-C10-C11-C12 1°; C11-C12-C13-C14 -114°,11.1
5,C1-C2-O3-C4 177°; C2-O3-C4-O5 1°; O3-C4-C6-C7 71°; C9-C10-C11-C12 -109°; C11-C12-C13-C14 -5°; hydrogen bond N16-H···O19 2.14 Å,13.1

CCOC(=O)[C@H]1CCCc2c(cnn2C)C1

conformer,shape,relative energy (kJ/mol)
1,C1-C2-O3-C4 -81°; C2-O3-C4-O5 -4°; O3-C4-C6-C7 -172°,0.0
2,C1-C2-O3-C4 -176°; C2-O3-C4-O5 -2°; O3-C4-C6-C7 -170°,0.9
3,C1-C2-O3-C4 84°; C2-O3-C4-O5 -2°; O3-C4-C6-C7 -171°,2.4
4,C1-C2-O3-C4 -83°; C2-O3-C4-O5 -3°; O3-C4-C6-C7 146°,3.5
5,C1-C2-O3-C4 178°; C2-O3-C4-O5 -1°; O3-C4-C6-C7 148°,3.6